Relaxed molecules, calculated positions (Å). Atoms in no particular order

Positions:
H1 1.07 -1.11 1.98
C2 -2.13 -1.25 -0.16
H3 1.33 3.26 -0.21
H4 -0.72 -2.77 2.51
O5 2.46 0.73 0.97
H6 0.20 2.70 1.03
C7 0.58 2.51 0.03
C8 0.01 -0.28 0.32
H9 -0.24 2.57 -0.69
C10 -0.84 -2.08 1.68
P11 1.36 0.89 0.01
H12 2.24 -0.39 -1.80
H13 2.59 1.34 -1.98
Br14 -3.69 -1.31 -1.22
C15 -1.99 -2.13 0.90
C16 0.16 -1.16 1.39
H17 0.98 0.72 -2.38
H18 -1.28 0.34 -1.30
H19 -2.78 -2.85 1.12
C20 -1.14 -0.33 -0.47
C21 1.83 0.61 -1.71

Bonds of each atom but hydrogen, with their lengths:
C2: Br14 1.89, C15 1.38, C20 1.39
O5: P11 1.47
C7: H3 1.09, H6 1.09, H9 1.09, P11 1.80
C8: P11 1.81, C16 1.39, C20 1.40
C10: H4 1.09, C15 1.39, C16 1.39
P11: O5 1.47, C7 1.80, C8 1.81, C21 1.80
Br14: C2 1.89
C15: C2 1.38, C10 1.39, H19 1.09
C16: H1 1.09, C8 1.39, C10 1.39
C20: C2 1.39, C8 1.40, H18 1.08
C21: P11 1.80, H12 1.08, H13 1.09, H17 1.09

Double bond: O5=P11
Aromatic bonds: C2:C15, C2:C20, C8:C16, C8:C20, C10:C15, C10:C16

SMILES: CP(C)(=O)c1cccc(Br)c1

Atoms in the order of the SMILES: C7, P11, C21, O5, C8, C16, C10, C15, C2, Br14, C20

Positions:
O1 3.72 0.97 0.81
H2 2.98 0.91 2.75
H3 -1.27 -0.48 1.16
C4 -1.86 -0.94 -2.22
H5 -1.52 -1.97 -2.24
C6 -2.21 -0.52 -0.80
H7 -0.53 -1.60 0.07
C8 0.07 0.41 -0.18
C9 -0.99 -0.61 0.11
H10 -1.08 -0.30 -2.64
H11 -2.73 -0.86 -2.87
H12 -2.54 0.52 -0.82
C13 1.41 0.24 0.56
O14 -0.06 1.35 -0.93
H15 4.71 1.23 2.54
H16 -3.03 -2.43 -0.20
H17 -3.62 -1.07 0.76
H18 2.67 1.11 -0.91
C19 -3.34 -1.39 -0.25
C20 3.72 1.43 2.14
H21 2.14 2.23 0.32
H22 -4.22 -1.32 -0.89
C23 2.50 1.21 0.16
O24 1.54 -0.62 1.40
H25 3.53 2.51 2.18

Bonds of each atom but hydrogen, with their lengths:
O1: C20 1.41, C23 1.40
C4: H5 1.08, C6 1.52, H10 1.09, H11 1.09
C6: C4 1.52, C9 1.52, H12 1.09, C19 1.53
C8: C9 1.50, C13 1.54, O14 1.21
C9: H3 1.09, C6 1.52, H7 1.09, C8 1.50
C13: C8 1.54, C23 1.51, O24 1.21
O14: C8 1.21
C19: C6 1.53, H16 1.09, H17 1.10, H22 1.09
C20: O1 1.41, H2 1.09, H15 1.09, H25 1.10
C23: O1 1.40, C13 1.51, H18 1.09, H21 1.09
O24: C13 1.21

Double bonds: C8=O14, C13=O24

SMILES: COCC(=O)C(=O)CC(C)C

Atoms in the order of the SMILES: C20, O1, C23, C13, O24, C8, O14, C9, C6, C19, C4

Positions:
C1 0.16 0.98 -3.98
H2 -0.86 -1.56 1.97
H3 -1.49 0.40 -2.74
C4 0.07 -2.19 -0.46
C5 1.55 1.00 -4.11
H6 -1.61 -0.39 3.95
C7 -0.83 1.58 3.45
H8 -0.46 1.39 -4.75
H9 2.00 1.44 -4.99
C10 -0.41 0.42 -2.84
H11 -0.44 1.34 5.61
C12 2.35 0.47 -3.10
H13 2.40 -0.50 -1.19
C14 -0.65 -0.50 2.10
C15 0.38 -0.12 -1.83
C16 -1.06 0.15 3.19
C17 -0.85 -3.14 -0.30
O18 -1.82 2.23 4.26
H19 -0.49 2.17 2.61
H20 -1.91 -2.90 -0.29
S21 0.32 0.22 0.84
H22 3.42 0.49 -3.20
C23 -0.26 -0.74 -0.62
H24 0.05 2.97 4.92
C25 -0.52 2.06 4.80
H26 -1.34 -0.61 -0.68
H27 -0.58 -4.18 -0.18
H28 1.12 -2.44 -0.46
C29 1.77 -0.09 -1.97

Bonds of each atom but hydrogen, with their lengths:
C1: C5 1.40, H8 1.07, C10 1.39
C4: C17 1.33, C23 1.50, H28 1.08
C5: C1 1.40, H9 1.08, C12 1.39
C7: C16 1.47, O18 1.43, H19 1.08, C25 1.47
C10: C1 1.39, H3 1.08, C15 1.39
C12: C5 1.39, H22 1.07, C29 1.39
C14: H2 1.09, C16 1.33, S21 1.75
C15: C10 1.39, C23 1.50, C29 1.40
C16: H6 1.08, C7 1.47, C14 1.33
C17: C4 1.33, H20 1.09, H27 1.08
O18: C7 1.43, C25 1.42
S21: C14 1.75, C23 1.84
C23: C4 1.50, C15 1.50, S21 1.84, H26 1.09
C25: C7 1.47, H11 1.09, O18 1.42, H24 1.08
C29: C12 1.39, H13 1.08, C15 1.40

Double bonds: C4=C17, C14=C16
Aromatic bonds: C1:C5, C1:C10, C5:C12, C10:C15, C12:C29, C15:C29

SMILES: C=C[C@@H](S/C=C\[C@@H]1CO1)c1ccccc1

Atoms in the order of the SMILES: C17, C4, C23, S21, C14, C16, C7, C25, O18, C15, C29, C12, C5, C1, C10

Positions:
C1 2.84 1.76 1.99
C2 0.08 0.28 0.02
C3 -1.66 -0.40 -1.63
H4 -3.18 -1.06 -2.97
C5 -2.26 -2.66 -0.15
C6 0.99 0.13 1.09
H7 3.29 0.89 2.47
N8 1.27 2.03 0.07
H9 3.56 4.41 2.12
C10 -1.27 -1.79 0.29
C11 -4.02 -3.37 -1.81
H12 4.87 4.35 0.82
H13 1.10 -0.71 1.76
H14 -2.49 -3.54 0.44
H15 -0.75 -2.00 1.21
C16 1.74 1.28 1.10
H17 4.45 1.97 0.49
C18 -0.96 -0.65 -0.45
H19 -1.42 0.49 -2.20
N20 0.27 1.45 -0.60
C21 -2.65 -1.27 -2.06
H22 -4.32 -4.07 -1.03
C23 3.88 2.53 1.23
H24 2.43 2.40 2.78
C25 4.11 3.83 1.39
C26 -2.96 -2.42 -1.33
H27 -4.91 -2.83 -2.15
H28 1.62 2.93 -0.22
H29 -3.66 -3.96 -2.66

Bonds of each atom but hydrogen, with their lengths:
C1: H7 1.09, C16 1.49, C23 1.50, H24 1.10
C2: C6 1.41, C18 1.47, N20 1.34
C3: C18 1.39, H19 1.08, C21 1.39
C5: C10 1.39, H14 1.08, C26 1.39
C6: C2 1.41, H13 1.08, C16 1.37
N8: C16 1.36, N20 1.34, H28 1.01
C10: C5 1.39, H15 1.08, C18 1.39
C11: H22 1.09, C26 1.50, H27 1.10, H29 1.10
C16: C1 1.49, C6 1.37, N8 1.36
C18: C2 1.47, C3 1.39, C10 1.39
N20: C2 1.34, N8 1.34
C21: C3 1.39, H4 1.07, C26 1.40
C23: C1 1.50, H17 1.09, C25 1.33
C25: H9 1.08, H12 1.08, C23 1.33
C26: C5 1.39, C11 1.50, C21 1.40

Double bond: C23=C25
Aromatic bonds: C2:C6, C2:N20, C3:C18, C3:C21, C5:C10, C5:C26, C6:C16, N8:C16, N8:N20, C10:C18, C21:C26

SMILES: C=CCc1cc(-c2ccc(C)cc2)n[nH]1

Atoms in the order of the SMILES: C25, C23, C1, C16, C6, C2, C18, C3, C21, C26, C11, C5, C10, N20, N8